**Geometry, computed (isolated molecules, Å, at the energy minimum)**

CN[C@]1(N(CNO)[C@H](O)c2ncn(C(F)(F)F)n2)CCCCN1, C11H20F3N7O2

Rotational constants (GHz): 0.521, 0.140, 0.136

43
CN[C@]1(N(CNO)[C@H](O)c2ncn(C(F)(F)F)n2)CCCCN1 C11H20F3N7O2
C -0.963 3.342 0.323
N -1.687 2.290 -0.374
C -1.420 0.921 0.065
N -0.047 0.545 -0.327
C 0.383 0.969 -1.638
N 1.139 -0.096 -2.285
O 0.231 -1.153 -2.623
C 0.968 0.344 0.649
O 1.722 1.523 0.932
C 1.904 -0.771 0.267
N 1.486 -2.022 -0.107
C 2.609 -2.665 -0.302
N 3.657 -1.849 -0.044
C 5.053 -2.114 -0.104
F 5.223 -3.368 -0.501
F 5.620 -1.958 1.080
F 5.656 -1.306 -0.958
N 3.207 -0.628 0.341
C -2.408 0.002 -0.673
C -2.572 -1.307 0.082
C -3.252 -1.044 1.433
C -2.927 0.374 1.902
N -1.563 0.696 1.501
H -1.247 3.468 1.376
H 0.104 3.131 0.290
H -1.145 4.289 -0.182
H -2.683 2.459 -0.337
H -0.500 1.253 -2.205
H 1.060 1.830 -1.591
H 1.451 0.241 -3.189
H 0.342 -1.748 -1.870
H 0.454 0.029 1.555
H 2.658 1.317 0.841
H 2.727 -3.685 -0.621
H -3.377 0.501 -0.767
H -2.028 -0.166 -1.678
H -3.146 -2.020 -0.508
H -1.582 -1.739 0.237
H -4.335 -1.155 1.347
H -2.908 -1.766 2.174
H -3.660 1.084 1.494
H -2.987 0.450 2.986
H -1.216 1.499 2.008

CN[C@]1(N(N)/C=C/[C@@H]2CCCc3scnc32)C[C@H](C)CN1, C15H25N5S

Rotational constants (GHz): 0.637, 0.130, 0.122

46
CN[C@]1(N(N)/C=C/[C@@H]2CCCc3scnc32)C[C@H](C)CN1 C15H25N5S
C 2.037 -0.161 -1.866
N 2.926 -0.043 -0.713
C 2.277 -0.143 0.573
N 1.093 0.724 0.753
N 1.416 2.082 0.569
C -0.163 0.302 0.332
C -1.193 1.107 0.031
C -2.553 0.612 -0.386
C -2.650 -0.904 -0.555
C -3.967 -1.318 -1.203
C -4.047 -0.810 -2.643
C -3.653 0.634 -2.664
S -3.994 1.737 -3.937
C -3.235 2.988 -3.030
N -2.762 2.628 -1.875
C -2.992 1.285 -1.662
C 3.254 0.150 1.711
C 2.646 -0.583 2.911
C 3.692 -1.153 3.857
C 1.754 -1.673 2.260
N 1.846 -1.516 0.799
H 2.637 -0.128 -2.773
H 1.273 0.620 -1.922
H 1.528 -1.121 -1.828
H 3.415 0.841 -0.746
H 0.941 2.618 1.286
H 1.030 2.392 -0.322
H -0.243 -0.773 0.296
H -1.092 2.183 0.076
H -3.274 0.908 0.388
H -1.823 -1.247 -1.185
H -2.536 -1.387 0.416
H -4.801 -0.905 -0.630
H -4.072 -2.403 -1.192
H -3.374 -1.391 -3.278
H -5.053 -0.941 -3.043
H -3.172 3.992 -3.418
H 3.391 1.215 1.878
H 4.215 -0.293 1.440
H 2.008 0.107 3.463
H 4.328 -0.367 4.265
H 4.334 -1.863 3.331
H 3.227 -1.676 4.693
H 0.716 -1.554 2.571
H 2.070 -2.679 2.535
H 2.595 -2.093 0.437

CN[C@]1(N)C[C@H](N)CSC[C@@H]1CNCNc1ccn[nH]1, C12H25N7S

Rotational constants (GHz): 0.664, 0.140, 0.135

45
CN[C@]1(N)C[C@H](N)CSC[C@@H]1CNCNc1ccn[nH]1 C12H25N7S
C 0.043 0.483 -2.516
N -0.873 -0.163 -1.578
C -0.402 -1.404 -0.950
N -0.004 -2.346 -2.003
C -1.624 -1.979 -0.213
C -1.756 -3.492 0.020
N -2.920 -3.785 0.860
C -0.546 -4.186 0.653
S 0.390 -3.208 1.844
C 1.409 -2.264 0.681
C 0.767 -1.046 0.015
C 0.448 -0.010 1.097
N 0.222 1.331 0.575
C -0.068 2.271 1.642
N -0.341 3.577 1.071
C 0.751 4.284 0.571
C 1.052 5.632 0.556
C 2.268 5.701 -0.156
N 2.695 4.507 -0.546
N 1.745 3.657 -0.089
H 0.357 -0.160 -3.345
H 0.925 0.849 -1.995
H -0.461 1.349 -2.939
H -1.713 -0.404 -2.090
H 0.208 -3.260 -1.628
H 0.837 -2.025 -2.467
H -1.718 -1.484 0.752
H -2.509 -1.695 -0.789
H -1.935 -3.979 -0.941
H -2.783 -3.363 1.773
H -3.747 -3.348 0.470
H -0.905 -5.066 1.184
H 0.163 -4.538 -0.098
H 2.266 -1.928 1.266
H 1.790 -2.968 -0.060
H 1.557 -0.614 -0.610
H 1.313 0.042 1.765
H -0.388 -0.359 1.717
H -0.566 1.293 -0.066
H -0.949 1.985 2.231
H 0.798 2.287 2.316
H -0.905 4.152 1.675
H 0.485 6.434 0.993
H 2.851 6.575 -0.391
H 1.774 2.664 -0.257

CN[C@]1(N)C[C@@H](N)CSC[C@H]1CNCNc1ccn[nH]1, C12H25N7S

Rotational constants (GHz): 0.545, 0.161, 0.146

45
CN[C@]1(N)C[C@@H](N)CSC[C@H]1CNCNc1ccn[nH]1 C12H25N7S
C -2.251 -2.339 -1.525
N -2.406 -1.890 -0.147
C -1.202 -1.377 0.500
N -0.166 -2.422 0.531
C -1.570 -1.125 1.965
C -2.702 -0.145 2.272
N -3.283 -0.562 3.553
C -2.235 1.314 2.329
S -2.055 2.199 0.752
C -1.835 0.902 -0.494
C -0.719 -0.122 -0.267
C 0.541 0.492 0.329
N 1.041 1.566 -0.526
C 2.345 2.051 -0.102
N 3.358 1.047 -0.373
C 3.713 0.839 -1.705
C 4.921 0.528 -2.297
C 4.601 0.374 -3.663
N 3.313 0.576 -3.907
N 2.790 0.856 -2.689
H -3.163 -2.852 -1.821
H -2.129 -1.487 -2.193
H -1.413 -3.027 -1.682
H -2.716 -2.677 0.409
H 0.556 -2.194 1.203
H 0.295 -2.500 -0.368
H -1.867 -2.095 2.368
H -0.674 -0.821 2.516
H -3.481 -0.251 1.517
H -2.584 -0.507 4.286
H -4.031 0.066 3.820
H -1.296 1.367 2.887
H -2.975 1.899 2.875
H -1.625 1.484 -1.393
H -2.777 0.383 -0.650
H -0.431 -0.478 -1.263
H 1.327 -0.259 0.386
H 0.350 0.858 1.346
H 0.392 2.344 -0.478
H 2.389 2.256 0.975
H 2.534 2.985 -0.643
H 4.171 1.151 0.211
H 5.878 0.431 -1.818
H 5.262 0.130 -4.476
H 1.809 1.032 -2.550

CN[C@]1(N)C[C@]1(SC)S(=O)(=O)CCC(=O)O, C8H16N2O4S2

Rotational constants (GHz): 0.583, 0.283, 0.243

32
CN[C@]1(N)C[C@]1(SC)S(=O)(=O)CCC(=O)O C8H16N2O4S2
C -3.151 -0.637 -1.706
N -1.974 -0.550 -0.840
C -1.645 0.802 -0.508
N -2.674 1.375 0.289
C -0.904 1.685 -1.451
C -0.157 1.152 -0.225
S 0.178 2.234 1.136
C 1.300 3.424 0.376
S 1.131 -0.024 -0.534
O 0.782 -0.792 -1.704
O 2.403 0.641 -0.516
C 1.031 -1.095 0.875
C 2.093 -2.172 0.755
C 2.084 -3.068 1.962
O 1.395 -2.924 2.938
O 2.964 -4.078 1.828
H -3.302 -1.680 -1.973
H -3.045 -0.049 -2.625
H -4.027 -0.281 -1.173
H -1.188 -0.974 -1.315
H -2.429 2.305 0.601
H -2.832 0.794 1.103
H -0.616 1.252 -2.400
H -1.098 2.750 -1.453
H 2.227 2.939 0.091
H 1.487 4.183 1.133
H 0.830 3.888 -0.487
H 1.177 -0.480 1.761
H 0.023 -1.508 0.885
H 1.942 -2.783 -0.135
H 3.087 -1.732 0.668
H 2.910 -4.597 2.640

CN[C@]1(N)C[C@@]1(SC)S(=O)(=O)CCC(=O)O, C8H16N2O4S2

Rotational constants (GHz): 0.684, 0.321, 0.284

32
CN[C@]1(N)C[C@@]1(SC)S(=O)(=O)CCC(=O)O C8H16N2O4S2
C 0.731 3.142 2.150
N 1.178 2.257 1.077
C 0.099 1.520 0.494
N -0.760 2.385 -0.237
C -0.484 0.344 1.202
C 0.457 0.087 0.022
S 2.050 -0.622 0.339
C 3.085 0.284 -0.837
S -0.314 -0.466 -1.482
O 0.482 -0.015 -2.587
O -1.714 -0.126 -1.424
C -0.214 -2.241 -1.433
C -0.971 -2.839 -0.257
C -2.464 -2.754 -0.454
O -3.037 -3.099 -1.451
O -3.095 -2.285 0.638
H 0.202 2.611 2.950
H 1.599 3.641 2.574
H 0.062 3.892 1.740
H 1.865 1.605 1.434
H -1.540 1.886 -0.642
H -0.239 2.833 -0.980
H -0.088 0.103 2.179
H -1.525 0.099 1.035
H 2.814 0.029 -1.856
H 4.108 -0.023 -0.630
H 2.977 1.352 -0.673
H -0.656 -2.544 -2.383
H 0.840 -2.504 -1.417
H -0.726 -3.901 -0.198
H -0.681 -2.381 0.685
H -4.037 -2.272 0.422